Electron affinities of radicals (computed, isolated molecules, 298.15 K, from a machine-learned potential, ±0.02 eV)

radical: anion | electron affinity (eV)
COC(=O)[C](O)C(=O)OCN: COC(=O)[C-](O)C(=O)OCN | 2.095
COC(=O)[C](O)C(=O)OCN(C)C: COC(=O)[C-](O)C(=O)OCN(C)C | 2.155
COC(=O)C([O])C(=O)OCN(C)C: COC(=O)C([O-])C(=O)OCN(C)C | 2.806
COC(=O)C([O])C(=O)OCN: COC(=O)C([O-])C(=O)OCN | 3.085